## Isomers (calculated, isolated molecules, 298.15 K)

### C9H13O2P (±0.5 kcal/mol)

isomer: relative enthalpy (kcal/mol)
OCCC[P@H]Oc1ccccc1: 0.0
COC[P@H]c1ccc(OC)cc1: 28.0
CP(C)CO/C=C/c1ccco1: 31.4
CC#C/C=C/C(=O)OCP(C)C: 37.5
C#CCC(=O)CCC(=O)P(C)C: 38.9

### C12H16N2O3S (±0.8 kcal/mol)

NC[C@H]1CN(COC(=O)O)c2ccc(CS)cc21: 0.0
CNc1cccc(OC[C@]2(C(=O)NCO)CS2)c1: 28.1
CS(=O)(=O)c1cncc(C(=O)C[C@H]2CCCN2)c1: 31.4
C=C(NS(=O)(=O)[C@H]1CCCN1)c1ccc(O)cc1: 32.9

### C11H17NO2S (±0.7 kcal/mol)

C[C@H](CN(C)C)OC(=O)Cc1cccs1: 0.0
COC(CSC)(OC)c1ccc(N)cc1: 7.5

### C3H6F2O2S (±0.4 kcal/mol)

OC(O)(S)CC(F)F: 0.0
CS(=O)(=O)CC(F)F: 10.6

### C11H14O (±0.2 kcal/mol)

CC/C(O)=C/Cc1ccccc1: 0.0
CC/C(O)=C\Cc1ccccc1: 1.6

### C15H24O (±0.7 kcal/mol)

CC(C)(C)COc1cccc(C(C)(C)C)c1: 0.0
COc1cc(C(C)(C)C)cc(C(C)(C)C)c1: 2.9

### C6H9FO2 (±0.19 kcal/mol)

O=C(O)[C@H]1CCC[C@@H]1F: 0.0
O=C(O)[C@H]1CCC[C@H]1F: 0.7

### C10H10F3NOS (±0.3 kcal/mol)

C[S@](=O)[C@H]1N[C@@H]1c1ccc(C(F)(F)F)cc1: 0.0
C[S@](=O)[C@@H]1N[C@H]1c1ccc(C(F)(F)F)cc1: 0.8
C[S@](=O)[C@@H]1N[C@@H]1c1ccc(C(F)(F)F)cc1: 4.6
C[S@](=O)[C@H]1N[C@H]1c1ccc(C(F)(F)F)cc1: 4.6